## Conformers of O=C[C@@]1([C@@H](NO)O[C@H]2C[C@H](C(=O)O)C2)CCCSC1 (calculated, isolated molecules, atoms numbered as in the SMILES, hydrogens last, machine-learned potential, ±0.4 kJ/mol)

| conformer | shape | energy above the lowest (kJ/mol) |
| --- | --- | --- |
| 1 | O1-C2-C3-C4 135°; C2-C3-C4-N5 -65°; C3-C4-N5-O6 69°; C4-N5-O6-H23 -124°; C3-C4-O7-C8 170° | 0.00 |
| 2 | O1-C2-C3-C4 78°; C2-C3-C4-N5 -35°; C3-C4-N5-O6 -149°; C4-N5-O6-H23 -117°; C3-C4-O7-C8 -74°; C2 on C3 axial; C4 on C3 equatorial; hydrogen bond N5-H···O1 2.29 Å | 0.06 |
| 3 | O1-C2-C3-C4 71°; C2-C3-C4-N5 56°; C3-C4-N5-O6 -170°; C4-N5-O6-H23 118°; C3-C4-O7-C8 -96°; C2 on C3 axial; C4 on C3 equatorial | 2.11 |
| 4 | O1-C2-C3-C4 68°; C2-C3-C4-N5 -71°; C3-C4-N5-O6 180°; C4-N5-O6-H23 125°; C3-C4-O7-C8 149°; C2 on C3 axial; C4 on C3 equatorial; hydrogen bond N5-H···O1 2.28 Å | 4.21 |
| 5 | O1-C2-C3-C4 73°; C2-C3-C4-N5 -67°; C3-C4-N5-O6 -81°; C4-N5-O6-H23 -124°; C3-C4-O7-C8 172°; hydrogen bond N5-H···O1 2.23 Å | 9.72 |